# Conformers, calculated (gas phase, atoms numbered as in the SMILES, hydrogens last, ±0.1 kcal/mol)

## COC[C@]1(C(=O)OC)CC[C@H]2C[C@@H](F)N[C@H]2C1

conformer	shape	relative energy (kcal/mol)
1	C1-O2-C3-C4 179°; O2-C3-C4-C5 -178°; C3-C4-C5-O6 68°; C4-C5-O7-C8 -177°; C3 on C4 equatorial; C5 on C4 axial; C12 on C11 equatorial; N15 on C16 axial	0.00
2	C1-O2-C3-C4 -179°; O2-C3-C4-C5 -179°; C3-C4-C5-O6 86°; C4-C5-O7-C8 -179°; C3 on C4 equatorial; C5 on C4 axial; C12 on C11 equatorial; N15 on C16 axial; hydrogen bond N15-H···O6 2.25 Å	0.70
3	C1-O2-C3-C4 -178°; O2-C3-C4-C5 56°; C3-C4-C5-O6 -109°; C4-C5-O7-C8 179°; C3 on C4 equatorial; C5 on C4 axial; C12 on C11 equatorial; N15 on C16 axial	1.04
4	C1-O2-C3-C4 178°; O2-C3-C4-C5 -66°; C3-C4-C5-O6 -87°; C4-C5-O7-C8 179°; C3 on C4 equatorial; C5 on C4 axial; C12 on C11 equatorial; N15 on C16 axial	1.73
5	C1-O2-C3-C4 114°; O2-C3-C4-C5 60°; C3-C4-C5-O6 66°; C4-C5-O7-C8 -178°; C3 on C4 equatorial; C5 on C4 axial; C12 on C11 equatorial; N15 on C16 axial	2.21

## COC[C@]1(C(=O)OC)CC[C@H]2C[C@@H](F)N[C@@H]2C1

conformer	shape	relative energy (kcal/mol)
1	C1-O2-C3-C4 -178°; O2-C3-C4-C5 55°; C3-C4-C5-O6 -119°; C4-C5-O7-C8 -179°; C3 on C4 equatorial; C5 on C4 axial; C12 on C11 equatorial; N15 on C16 equatorial	0.00
2	C1-O2-C3-C4 177°; O2-C3-C4-C5 -60°; C3-C4-C5-O6 -69°; C4-C5-O7-C8 -177°; C3 on C4 equatorial; C5 on C4 axial; C12 on C11 equatorial; N15 on C16 equatorial	0.47
3	C1-O2-C3-C4 178°; O2-C3-C4-C5 -55°; C3-C4-C5-O6 119°; C4-C5-O7-C8 177°; C3 on C4 equatorial; C5 on C4 axial; C12 on C11 equatorial; N15 on C16 equatorial	0.50